Bond lengths and angles (calculated, isolated molecules, atoms numbered as in the SMILES, hydrogens last):

**COc1ccc([C@@H](F)CC(F)F)cc1**

| bond | length (Å) |
| --- | --- |
| C1-O2 | 1.414 |
| O2-C3 | 1.358 |
| C3:C4 | 1.397 |
| C4:C5 | 1.382 |
| C5:C6 | 1.397 |
| C6-C7 | 1.502 |
| C7-F8 | 1.395 |
| C7-C9 | 1.517 |
| C9-C10 | 1.504 |
| C10-F11 | 1.359 |
| C10-F12 | 1.363 |
| C6:C13 | 1.386 |
| C13:C14 | 1.396 |
| C14:C3 | 1.390 |

| angle | value (degrees) |
| --- | --- |
| C1-O2-C3 | 116.9 |
| O2-C3-C4 | 115.6 |
| O2-C3-C14 | 124.6 |
| C4-C3-C14 | 119.8 |
| C3-C4-C5 | 120.0 |
| C4-C5-C6 | 120.8 |
| C5-C6-C7 | 119.5 |
| C5-C6-C13 | 118.9 |
| C7-C6-C13 | 121.6 |
| C6-C7-F8 | 110.0 |
| C6-C7-C9 | 112.3 |
| F8-C7-C9 | 107.4 |
| C7-C9-C10 | 112.3 |
| C9-C10-F11 | 109.6 |

**COc1ccc([C@@H](F)CC=O)cc1**

| bond | length (Å) |
| --- | --- |
| C1-O2 | 1.414 |
| O2-C3 | 1.358 |
| C3:C4 | 1.398 |
| C4:C5 | 1.382 |
| C5:C6 | 1.398 |
| C6-C7 | 1.500 |
| C7-F8 | 1.397 |
| C7-C9 | 1.517 |
| C9-C10 | 1.502 |
| C10=O11 | 1.208 |
| C6:C12 | 1.386 |
| C12:C13 | 1.395 |
| C13:C3 | 1.391 |

| angle | value (degrees) |
| --- | --- |
| C1-O2-C3 | 116.9 |
| O2-C3-C4 | 115.6 |
| O2-C3-C13 | 124.5 |
| C4-C3-C13 | 119.9 |
| C3-C4-C5 | 120.0 |
| C4-C5-C6 | 120.7 |
| C5-C6-C7 | 120.2 |
| C5-C6-C12 | 118.8 |
| C7-C6-C12 | 120.9 |
| C6-C7-F8 | 109.4 |
| C6-C7-C9 | 113.2 |
| F8-C7-C9 | 106.7 |
| C7-C9-C10 | 113.6 |
| C9-C10-O11 | 124.3 |

**COc1ccc([C@@H](F)CSC)cc1**

| bond | length (Å) |
| --- | --- |
| C1-O2 | 1.415 |
| O2-C3 | 1.358 |
| C3:C4 | 1.396 |
| C4:C5 | 1.385 |
| C5:C6 | 1.395 |
| C6-C7 | 1.498 |
| C7-F8 | 1.399 |
| C7-C9 | 1.521 |
| C9-S10 | 1.805 |
| S10-C11 | 1.803 |
| C6:C12 | 1.389 |
| C12:C13 | 1.393 |
| C13:C3 | 1.393 |

| angle | value (degrees) |
| --- | --- |
| C1-O2-C3 | 116.9 |
| O2-C3-C4 | 115.8 |
| O2-C3-C13 | 124.4 |
| C4-C3-C13 | 119.8 |
| C3-C4-C5 | 120.0 |
| C4-C5-C6 | 120.8 |
| C5-C6-C7 | 120.5 |
| C5-C6-C12 | 118.8 |
| C7-C6-C12 | 120.6 |
| C6-C7-F8 | 109.5 |
| C6-C7-C9 | 113.9 |
| F8-C7-C9 | 106.5 |
| C7-C9-S10 | 113.4 |
| C9-S10-C11 | 101.2 |